**Reaction enthalpies from bond strengths, computed (gas phase, 298.15 K, bond dissociation enthalpies in kJ/mol, machine-learned potential, ±2 kJ/mol)**

Fc1nccc(Br)n1 + S → Sc1nccc(Br)n1 + F; broken C-F in Fc1nccc(Br)n1 540.7, S-H in S 380.5; formed C-S in Sc1nccc(Br)n1 367.1, F-H in F 570.3; ΔH 921.2 - 937.4 = -16.2 kJ/mol

Fc1nccc(C(F)(F)F)n1 + N → NF + FC(F)(F)c1ccncn1; broken F-C in Fc1nccc(C(F)(F)F)n1 541.2, N-H in N 448.6; formed F-N in NF 291.8, C-H in FC(F)(F)c1ccncn1 459.6; ΔH 989.8 - 751.4 = 238.4 kJ/mol

Fc1nccc(Cl)n1 + Br → Fc1nc(Cl)cc(Br)n1 + [H][H]; broken C-H in Fc1nccc(Cl)n1 455.5, Br-H in Br 364.7; formed C-Br in Fc1nc(Cl)cc(Br)n1 323.6, H-H in [H][H] 435.4; ΔH 820.2 - 759.0 = 61.2 kJ/mol

N#Cc1ccnc(C#N)n1 + O → N#CO + N#Cc1ncccn1; broken C-C in N#Cc1ccnc(C#N)n1 512.0, O-H in O 496.4; formed C-O in N#CO 491.9, C-H in N#Cc1ncccn1 451.7; ΔH 1008.4 - 943.6 = 64.8 kJ/mol

N#Cc1ccnc(C(F)(F)F)n1 + [H][H] → FC(F)(F)c1ncccn1 + C#N; broken C-C in N#Cc1ccnc(C(F)(F)F)n1 513.8, H-H in [H][H] 435.4; formed C-H in FC(F)(F)c1ncccn1 450.9, C-H in C#N 528.3; ΔH 949.2 - 979.2 = -30.0 kJ/mol